Conformers, computed (isolated molecules, atoms numbered as in the SMILES, hydrogens last, from a machine-learned potential, ±0.1 kcal/mol)

CN(C)c1cccc(OCC(=O)O)c1:

| conformer | shape | ΔE (kcal/mol) |
| --- | --- | --- |
| 1 | C1-N2-C4-C5 18°; C7-C8-O9-C10 0°; C8-O9-C10-C11 -178°; O9-C10-C11-O12 -179°; C10-C11-O13-H26 -1° | 0.00 |
| 2 | C1-N2-C4-C5 -16°; C7-C8-O9-C10 -167°; C8-O9-C10-C11 -81°; O9-C10-C11-O12 162°; C10-C11-O13-H26 5° | 0.14 |
| 3 | C1-N2-C4-C5 -165°; C7-C8-O9-C10 15°; C8-O9-C10-C11 -84°; O9-C10-C11-O12 167°; C10-C11-O13-H26 4° | 0.43 |
| 4 | C1-N2-C4-C5 164°; C7-C8-O9-C10 0°; C8-O9-C10-C11 -75°; O9-C10-C11-O12 -10°; C10-C11-O13-H26 177° | 0.47 |

CN(C)c1cccc(OCC=O)c1:

| conformer | shape | ΔE (kcal/mol) |
| --- | --- | --- |
| 1 | C1-N2-C4-C5 161°; C7-C8-O9-C10 -179°; C8-O9-C10-C11 69°; O9-C10-C11-O12 -162° | 0.00 |
| 2 | C1-N2-C4-C5 165°; C7-C8-O9-C10 0°; C8-O9-C10-C11 72°; O9-C10-C11-O12 -168° | 0.03 |
| 3 | C1-N2-C4-C5 19°; C7-C8-O9-C10 1°; C8-O9-C10-C11 179°; O9-C10-C11-O12 -178° | 0.19 |

CN(C)c1cccc(OCCl)c1:

| conformer | shape | ΔE (kcal/mol) |
| --- | --- | --- |
| 1 | C1-N2-C4-C5 19°; C7-C8-O9-C10 8°; C8-O9-C10-Cl11 -80° | 0.00 |
| 2 | C1-N2-C4-C5 162°; C7-C8-O9-C10 168°; C8-O9-C10-Cl11 81° | 0.01 |
| 3 | C1-N2-C4-C5 165°; C7-C8-O9-C10 -110°; C8-O9-C10-Cl11 -89° | 1.92 |
| 4 | C1-N2-C4-C5 166°; C7-C8-O9-C10 0°; C8-O9-C10-Cl11 -180° | 2.90 |